A relaxed molecule, calculated positions (Å). Atoms in the order of the SMILES, hydrogens last

CC(C)CC(=S)OCC(=O)O:

Positions:
C1 0.449 -0.415 -3.032
C2 0.401 -0.283 -1.515
C3 1.801 -0.126 -0.937
C4 -0.503 0.904 -1.143
C5 -0.694 1.037 0.336
S6 -0.077 2.222 1.266
O7 -1.441 0.016 0.786
C8 -1.646 -0.087 2.179
C9 -0.408 -0.613 2.872
O10 0.560 -1.064 2.330
O11 -0.568 -0.545 4.204
H12 -0.547 -0.562 -3.452
H13 1.070 -1.259 -3.325
H14 0.874 0.485 -3.480
H15 -0.050 -1.186 -1.097
H16 2.431 -0.959 -1.245
H17 1.787 -0.099 0.151
H18 2.260 0.798 -1.297
H19 -1.485 0.760 -1.600
H20 -0.072 1.830 -1.521
H21 -2.451 -0.806 2.311
H22 -1.925 0.870 2.614
H23 0.232 -0.915 4.599

Bonds of each atom but hydrogen, with their lengths:
C1: C2 1.523, H12 1.091, H13 1.088, H14 1.091
C2: C1 1.523, C3 1.523, C4 1.538, H15 1.092
C3: C2 1.523, H16 1.089, H17 1.088, H18 1.093
C4: C2 1.538, C5 1.497, H19 1.093, H20 1.089
C5: C4 1.497, S6 1.628, O7 1.343
S6: C5 1.628
O7: C5 1.343, C8 1.412
C8: O7 1.412, C9 1.513, H21 1.087, H22 1.088
C9: C8 1.513, O10 1.198, O11 1.343
O10: C9 1.198
O11: C9 1.343, H23 0.966

Angles: C1–C2–C3 111°, C1–C2–C4 109°, C3–C2–C4 112°, C2–C4–C5 112°, C4–C5–S6 125°, C4–C5–O7 110°, S6–C5–O7 125°, C5–O7–C8 118°, O7–C8–C9 111°, C8–C9–O10 126°, C8–C9–O11 110°, O10–C9–O11 124°